# Conformers, computed (isolated molecules, atoms numbered as in the SMILES, hydrogens last, ±0.4 kJ/mol)

## CC(C)[C@@H]1C(=O)N[C@@H]1F

| conformer | shape | energy above the lowest (kJ/mol) |
| --- | --- | --- |
| 1 | C1-C2-C4-C5 171° | 0.00 |
| 2 | C1-C2-C4-C5 -86° | 4.88 |

## CC(C)[C@@H]1C(=O)N[C@H]1F

| conformer | shape | energy above the lowest (kJ/mol) |
| --- | --- | --- |
| 1 | C1-C2-C4-C5 167° | 0.00 |
| 2 | C1-C2-C4-C5 -77° | 1.62 |

## CC(C)[C@@H]1C(=O)N[C@@H]1[SiH3]

| conformer | shape | energy above the lowest (kJ/mol) |
| --- | --- | --- |
| 1 | C1-C2-C4-C5 -66° | 0.00 |
| 2 | C1-C2-C4-C5 40° | 8.77 |
| 3 | C1-C2-C4-C5 31° | 9.06 |
| 4 | C1-C2-C4-C5 52° | 11.50 |

## CC(C)[C@@H]1CC(=O)N1

| conformer | shape | energy above the lowest (kJ/mol) |
| --- | --- | --- |
| 1 | C1-C2-C4-C5 -73° | 0.00 |
| 2 | C1-C2-C4-C5 -74° | 4.26 |
| 3 | C1-C2-C4-C5 176° | 4.79 |

## CC(C)[C@@H]1NC(=O)[C@@H]1C(F)F

| conformer | shape | energy above the lowest (kJ/mol) |
| --- | --- | --- |
| 1 | C1-C2-C4-N5 -179°; C6-C8-C9-F10 -176° | 0.00 |
| 2 | C1-C2-C4-N5 -179°; C6-C8-C9-F10 79° | 6.01 |
| 3 | C1-C2-C4-N5 58°; C6-C8-C9-F10 -167° | 11.53 |

## CC(C)[C@@H]1NC(=O)[C@H]1C(F)F

| conformer | shape | energy above the lowest (kJ/mol) |
| --- | --- | --- |
| 1 | C1-C2-C4-N5 -65°; C6-C8-C9-F10 172° | 0.00 |
| 2 | C1-C2-C4-N5 177°; C6-C8-C9-F10 55° | 4.05 |
| 3 | C1-C2-C4-N5 -64°; C6-C8-C9-F10 164° | 5.70 |
| 4 | C1-C2-C4-N5 50°; C6-C8-C9-F10 -77° | 9.59 |